Conformers, calculated (isolated molecules, atoms numbered as in the SMILES, hydrogens last, from a machine-learned potential, ±0.4 kJ/mol)

C[C@@H]1CC[C@@H](S(C)(=O)=O)C1

conformer: shape; ΔE (kJ/mol)
- 1: C4-C5-S6-C7 -62°; 0.00
- 2: C4-C5-S6-C7 -174°; 0.72
- 3: C4-C5-S6-C7 179°; 2.85
- 4: C4-C5-S6-C7 -66°; 3.54
- 5: C4-C5-S6-C7 66°; 5.20

C[C@@H]1CC[C@H](S(C)(=O)=O)C1

- 1: C4-C5-S6-C7 -179°; 0.00
- 2: C4-C5-S6-C7 68°; 0.85
- 3: C4-C5-S6-C7 61°; 3.18
- 4: C4-C5-S6-C7 -56°; 5.17
- 5: C4-C5-S6-C7 -63°; 10.46

C=C[C@@H]1COC(=O)[C@H]1Oc1ccccc1

conformer: shape | ΔE (kJ/mol)
- 1: C1-C2-C3-C4 125°; C6-C8-O9-C10 -96°; C8-O9-C10-C11 -150° | 0.00
- 2: C1-C2-C3-C4 14°; C6-C8-O9-C10 -88°; C8-O9-C10-C11 -162° | 0.81
- 3: C1-C2-C3-C4 -9°; C6-C8-O9-C10 -93°; C8-O9-C10-C11 26° | 0.97
- 4: C1-C2-C3-C4 -9°; C6-C8-O9-C10 -90°; C8-O9-C10-C11 -162° | 1.02
- 5: C1-C2-C3-C4 -128°; C6-C8-O9-C10 -169°; C8-O9-C10-C11 -2° | 2.02

CC(C)(C1CSCSC1)[C@@H](S[C@@H]1CC[C@@H]2C[C@@H]2C1)[Si](C)(C)C

- 1: C1-C2-C4-C5 -171°; C1-C2-C10-S11 -67°; C2-C10-S11-C12 -95°; C10-S11-C12-C13 -65°; C2-C10-Si19-C20 -83° | 0.00
- 2: C1-C2-C4-C5 -175°; C1-C2-C10-S11 157°; C2-C10-S11-C12 -94°; C10-S11-C12-C13 -72°; C2-C10-Si19-C20 157° | 5.33
- 3: C1-C2-C4-C5 -165°; C1-C2-C10-S11 -52°; C2-C10-S11-C12 -111°; C10-S11-C12-C13 110°; C2-C10-Si19-C20 57° | 18.28
- 4: C1-C2-C4-C5 -165°; C1-C2-C10-S11 -52°; C2-C10-S11-C12 -113°; C10-S11-C12-C13 116°; C2-C10-Si19-C20 59° | 18.51
- 5: C1-C2-C4-C5 -70°; C1-C2-C10-S11 49°; C2-C10-S11-C12 -122°; C10-S11-C12-C13 -168°; C2-C10-Si19-C20 -75° | 22.15

CC(C)(C1CSCSC1)[C@@H](S[C@@H]1CC[C@H]2C[C@H]2C1)[Si](C)(C)C

- 1: C1-C2-C4-C5 -44°; C1-C2-C10-S11 -66°; C2-C10-S11-C12 -99°; C10-S11-C12-C13 -68°; C2-C10-Si19-C20 -80° | 0.00
- 2: C1-C2-C4-C5 -48°; C1-C2-C10-S11 -68°; C2-C10-S11-C12 -94°; C10-S11-C12-C13 -53°; C2-C10-Si19-C20 158° | 5.74
- 3: C1-C2-C4-C5 -53°; C1-C2-C10-S11 -66°; C2-C10-S11-C12 -95°; C10-S11-C12-C13 -64°; C2-C10-Si19-C20 -82° | 7.93
- 4: C1-C2-C4-C5 70°; C1-C2-C10-S11 -70°; C2-C10-S11-C12 -83°; C10-S11-C12-C13 -41°; C2-C10-Si19-C20 158° | 14.84
- 5: C1-C2-C4-C5 -61°; C1-C2-C10-S11 -54°; C2-C10-S11-C12 -115°; C10-S11-C12-C13 -126°; C2-C10-Si19-C20 62° | 19.25

CC(C)(C1CSCSC1)[C@@H](S[C@H]1CC[C@@H]2C[C@@H]2C1)[Si](C)(C)C

- 1: C1-C2-C4-C5 -43°; C1-C2-C10-S11 -48°; C2-C10-S11-C12 -132°; C10-S11-C12-C13 75°; C2-C10-Si19-C20 -177° | 0.00
- 2: C1-C2-C4-C5 175°; C1-C2-C10-S11 163°; C2-C10-S11-C12 -93°; C10-S11-C12-C13 167°; C2-C10-Si19-C20 -86° | 13.67
- 3: C1-C2-C4-C5 62°; C1-C2-C10-S11 58°; C2-C10-S11-C12 -129°; C10-S11-C12-C13 69°; C2-C10-Si19-C20 -68° | 17.69
- 4: C1-C2-C4-C5 79°; C1-C2-C10-S11 -174°; C2-C10-S11-C12 -102°; C10-S11-C12-C13 171°; C2-C10-Si19-C20 62° | 18.54
- 5: C1-C2-C4-C5 177°; C1-C2-C10-S11 -55°; C2-C10-S11-C12 -105°; C10-S11-C12-C13 166°; C2-C10-Si19-C20 -67° | 25.49